# Computed electron affinities of radicals (isolated molecules, 298.15 K, from a machine-learned potential, ±0.4 kcal/mol)

radical	anion	electron affinity (kcal/mol)
N[CH]C(=O)NCC1CO1	N[CH-]C(=O)NCC1CO1	23.0
NCC(=O)[N]CC1CO1	NCC(=O)[N-]CC1CO1	70.7
C1CCOC[N]C1	C1CCOC[N-]C1	28.2
N#C[CH]N=CCO	N#C[CH-]N=CCO	47.8
N#CCN=CC[O]	N#CCN=CC[O-]	64.1
C=CCC([NH])COC	C=CCC([NH-])COC	24.8
[S]c1ncsn1	[S-]c1ncsn1	66.3
C[CH]C(=O)N(C)CF	C[CH-]C(=O)N(C)CF	37.7